Conformers (calculated, gas phase, atoms numbered as in the SMILES, hydrogens last, machine-learned potential, ±0.1 kcal/mol)

NNc1cc(S(=O)(=O)Nc2cn(C/C=N\O)cn2)cc(C(F)F)n1

conformer: shape | energy above the lowest (kcal/mol)
1: H25-N1-N2-C3 -28°; N1-N2-C3-C4 167°; C4-C5-S6-O7 -152°; C5-S6-N9-C10 -52°; S6-N9-C10-C11 -53° | 0.00
2: H25-N1-N2-C3 32°; N1-N2-C3-C4 -168°; C4-C5-S6-O7 150°; C5-S6-N9-C10 -55°; S6-N9-C10-C11 -63° | 0.13
3: H25-N1-N2-C3 141°; N1-N2-C3-C4 -20°; C4-C5-S6-O7 157°; C5-S6-N9-C10 -53°; S6-N9-C10-C11 -63° | 0.55
4: H25-N1-N2-C3 -84°; N1-N2-C3-C4 -166°; C4-C5-S6-O7 -20°; C5-S6-N9-C10 -60°; S6-N9-C10-C11 -59° | 0.96

CS[C@H](OC#CP(C)C)C1CC1

1: C1-S2-C3-O4 -58°; S2-C3-O4-C5 -64°; S2-C3-C10-C11 -160° | 0.00
2: C1-S2-C3-O4 -57°; S2-C3-O4-C5 -66°; S2-C3-C10-C11 -90° | 0.11
3: C1-S2-C3-O4 -61°; S2-C3-O4-C5 162°; S2-C3-C10-C11 -85° | 0.71
4: C1-S2-C3-O4 -63°; S2-C3-O4-C5 -64°; S2-C3-C10-C11 31° | 0.87

CC[C@H](CN)Cc1ccc(F)cc1

1: C1-C2-C3-C4 -57°; C2-C3-C4-N5 -62°; C3-C4-N5-H22 72°; C2-C3-C6-C7 -175°; C3-C6-C7-C8 -99° | 0.00
2: C1-C2-C3-C4 -169°; C2-C3-C4-N5 178°; C3-C4-N5-H22 -179°; C2-C3-C6-C7 62°; C3-C6-C7-C8 86° | 0.08
3: C1-C2-C3-C4 -167°; C2-C3-C4-N5 -64°; C3-C4-N5-H22 -171°; C2-C3-C6-C7 -176°; C3-C6-C7-C8 -99° | 0.23
4: C1-C2-C3-C4 -58°; C2-C3-C4-N5 -59°; C3-C4-N5-H22 -169°; C2-C3-C6-C7 -61°; C3-C6-C7-C8 -75° | 0.86
5: C1-C2-C3-C4 -56°; C2-C3-C4-N5 -58°; C3-C4-N5-H22 57°; C2-C3-C6-C7 -171°; C3-C6-C7-C8 -105° | 1.16